## Heats of reaction, calculated (gas phase, 298.15 K, ±4 kJ/mol)

reaction,reaction enthalpy (kJ/mol),ΔG (kJ/mol)
O=C(Oc1snnc1Cl)c1ccccc1 + ClCl ⇌ O=C(Oc1snnc1Cl)c1ccc(Cl)cc1 + Cl,-120.4,-117.7
O=C(Oc1snnc1Cl)c1ccccc1 + O[N+](=O)[O-] ⇌ O=C(Oc1snnc1Cl)c1cccc([N+](=O)[O-])c1 + O,-115.7,-108.7